**Effects of one substituent, computed (isolated molecules, 298.15 K, ±0.5 kcal/mol)**

Bond dissociation enthalpy:

{"substituent": "isopropenyl", "molecule": "C=C(C)CC(CN)OC(C)=O", "product": "C=C(C)CC([O])CN + C[C]=O", "bond_dissociation_enthalpy_kcal_per_mol": 100.8}
{"substituent": "4-aminophenyl", "molecule": "CC(=O)OC(CN)Cc1ccc(N)cc1", "product": "C[C]=O + NCC([O])Cc1ccc(N)cc1", "bond_dissociation_enthalpy_kcal_per_mol": 99.6}
{"substituent": "aminomethyl", "molecule": "CC(=O)OC(CN)CCN", "product": "C[C]=O + NCCC([O])CN", "bond_dissociation_enthalpy_kcal_per_mol": 100.3}
{"substituent": "acetamido", "molecule": "CC(=O)NCC(CN)OC(C)=O", "product": "CC(=O)NCC([O])CN + C[C]=O", "bond_dissociation_enthalpy_kcal_per_mol": 99.7}
{"substituent": "trimethylsilyl", "molecule": "CC(=O)OC(CN)C[Si](C)(C)C", "product": "C[C]=O + C[Si](C)(C)CC([O])CN", "bond_dissociation_enthalpy_kcal_per_mol": 100.4}

{"substituent": "methoxy", "molecule": "COCC(=O)NCO", "product": "[CH2]OC + O=[C]NCO", "bond_dissociation_enthalpy_kcal_per_mol": 86.5}
{"substituent": "dimethylamino", "molecule": "CN(C)CC(=O)NCO", "product": "[CH2]N(C)C + O=[C]NCO", "bond_dissociation_enthalpy_kcal_per_mol": 83.0}
{"substituent": "ethyl", "molecule": "CCCC(=O)NCO", "product": "[CH2]CC + O=[C]NCO", "bond_dissociation_enthalpy_kcal_per_mol": 89.4}
{"substituent": "H", "molecule": "CC(=O)NCO", "product": "[CH3] + O=[C]NCO", "bond_dissociation_enthalpy_kcal_per_mol": 89.8}
{"substituent": "methyl", "molecule": "CCC(=O)NCO", "product": "[CH2]C + O=[C]NCO", "bond_dissociation_enthalpy_kcal_per_mol": 88.7}

Hydrogenation of the C#C bond to C=C with [H][H]:

{"substituent": "fluoromethyl", "molecule": "FCC#CCC(F)F", "product": "FCC=CCC(F)F", "reaction_enthalpy_kcal_per_mol": -42.8}
{"substituent": "methylsulfonyl", "molecule": "CS(=O)(=O)C#CCC(F)F", "product": "CS(=O)(=O)C=CCC(F)F", "reaction_enthalpy_kcal_per_mol": -48.3}
{"substituent": "methoxycarbonyl", "molecule": "COC(=O)C#CCC(F)F", "product": "COC(=O)C=CCC(F)F", "reaction_enthalpy_kcal_per_mol": -46.8}
{"substituent": "2-oxopropyl", "molecule": "CC(=O)CC#CCC(F)F", "product": "CC(=O)CC=CCC(F)F", "reaction_enthalpy_kcal_per_mol": -40.8}
{"substituent": "H", "molecule": "C#CCC(F)F", "product": "C=CCC(F)F", "reaction_enthalpy_kcal_per_mol": -41.6}